Calculated forces (eV/Å, ±0.009) and positions (Å), distorted molecules. Atoms in the order of the SMILES, hydrogens last

[SiH3][C@@H]1N[C@@H]1[C@@H]1CO1

Energy above the relaxed shape: 3.01 eV

16
forces, positions
Si 2.27 2.10 1.87 0.46 0.90 1.82
C 1.69 -3.97 3.27 0.65 -0.70 0.99
N -1.28 5.46 -0.71 1.34 -1.08 -0.32
C -1.95 -3.39 -2.16 -0.16 -1.13 -0.08
C 18.94 1.75 -5.36 -1.22 -0.27 -0.77
C -1.52 1.51 1.32 -0.79 0.18 -2.11
O -0.52 -1.28 -0.08 -0.64 1.09 -0.97
H -0.79 -0.27 -1.99 0.95 0.87 3.39
H -0.32 -0.18 -0.04 -0.85 1.54 1.76
H -0.63 -0.30 0.28 1.49 1.82 1.18
H -1.10 1.72 -0.36 0.99 -1.58 1.66
H 0.24 -2.93 -0.48 1.45 0.00 -0.59
H 0.24 1.65 0.41 -0.45 -2.24 -0.15
H -15.79 -1.05 4.72 -2.03 -0.34 -0.52
H 0.81 -0.52 -0.12 0.10 -0.14 -2.58
H -0.31 -0.30 -0.57 -1.54 0.62 -2.74

Cc1ccc(/C=C/C=C\B(O)O)cc1

Energy above the relaxed shape: 1.39 eV

27
forces, positions
C -0.01 0.04 0.38 -2.89 2.66 -3.10
C 0.53 -1.09 -4.54 -1.94 1.72 -2.42
C -6.53 7.65 5.89 -1.68 1.59 -1.14
C 3.49 -3.59 1.08 -0.92 0.87 -0.38
C 0.67 -0.66 0.31 -0.15 -0.04 -1.11
C 0.06 -0.09 -0.11 0.79 -0.96 -0.49
C -0.01 0.00 -0.02 1.08 -1.05 0.82
C 0.00 0.02 0.05 2.03 -2.01 1.33
C -0.01 0.00 -0.04 2.40 -2.19 2.62
B 0.01 -0.01 0.02 1.89 -1.40 3.86
O -0.01 0.02 0.01 0.99 -0.39 3.77
O 0.00 0.00 -0.01 2.34 -1.71 5.12
C 0.05 -0.06 -0.05 -0.30 -0.05 -2.50
C 0.05 -0.19 -1.04 -1.18 0.81 -3.14
H 0.00 0.00 0.03 -3.90 2.57 -2.69
H 0.06 -0.06 0.06 -2.94 2.47 -4.17
H 0.01 0.00 0.03 -2.58 3.70 -2.95
H 1.82 -2.15 -1.84 -2.39 2.43 -0.44
H -0.27 0.27 -0.18 -0.84 0.91 0.69
H 0.02 -0.01 0.01 1.30 -1.64 -1.17
H 0.00 0.01 0.02 0.61 -0.39 1.54
H 0.00 -0.01 -0.01 2.48 -2.65 0.57
H 0.00 0.00 0.00 3.13 -2.97 2.79
H 0.00 -0.01 -0.01 0.80 -0.02 4.63
H 0.00 0.01 0.00 2.97 -2.43 5.14
H -0.01 0.01 0.01 0.29 -0.75 -3.09
H 0.08 -0.09 -0.05 -1.27 0.78 -4.22

C=C/C=C(\C#N)C(=O)Oc1ccccc1

Energy above the relaxed shape: 1.58 eV

24
forces, positions
C 1.08 1.33 0.52 -2.91 -1.59 4.24
C 0.64 -0.91 -2.63 -2.61 -1.69 2.96
C 0.13 2.37 4.96 -1.59 -0.93 2.22
C -0.31 -0.65 -2.62 -1.18 -1.05 0.99
C 0.74 1.15 0.22 -1.83 -2.04 0.11
N 0.06 -0.12 0.21 -2.38 -2.71 -0.66
C 0.24 1.05 5.34 -0.20 -0.03 0.41
O -1.39 -1.88 -1.87 0.35 0.84 1.12
O 1.50 0.92 -3.80 0.00 -0.29 -0.81
C 1.93 -1.82 2.45 0.94 0.59 -1.50
C -4.29 0.52 -2.83 2.30 0.65 -1.00
C 1.24 2.15 -1.89 3.20 1.33 -1.69
C 0.53 0.81 -2.39 2.79 2.02 -2.83
C 0.98 -1.25 3.18 1.52 1.87 -3.35
C 2.70 0.77 0.56 0.57 1.12 -2.66
H -0.16 -0.19 -0.18 -2.41 -0.86 4.87
H -0.85 -0.71 0.37 -3.61 -2.22 4.72
H -0.45 -0.11 0.54 -3.05 -2.43 2.30
H -0.65 -1.31 -1.38 -1.10 -0.10 2.87
H 1.00 -2.42 4.21 2.56 0.19 -0.18
H 0.28 -0.30 0.60 4.24 1.46 -1.44
H -0.38 -0.71 1.08 3.47 2.64 -3.47
H -0.72 1.76 -3.20 1.21 2.28 -4.21
H -3.84 -0.47 -1.43 -0.36 1.05 -2.99

NCCCCN

Energy above the relaxed shape: 0.42 eV

18
forces, positions
N -0.04 -2.02 1.57 0.21 -1.92 2.16
C 1.26 2.21 -0.73 0.84 -1.33 1.04
C -0.42 -2.92 -0.59 -0.10 -0.37 0.32
C 2.45 2.28 -0.32 0.45 0.25 -0.89
C -0.44 -0.93 -0.02 -0.48 1.14 -1.68
N -1.92 0.29 2.16 -0.96 2.23 -0.90
H 0.22 0.04 -0.24 -0.11 -1.27 2.86
H -0.88 0.88 -0.48 0.86 -2.60 2.63
H -0.36 -0.58 -0.45 1.73 -0.70 1.35
H -0.07 -0.05 0.23 1.20 -2.08 0.33
H -0.62 1.79 1.64 -0.46 0.33 0.99
H -0.24 -0.20 0.01 -0.98 -0.96 0.03
H -0.95 -0.80 -0.51 1.33 0.91 -0.56
H 0.11 -0.45 -0.24 0.87 -0.49 -1.56
H 0.77 0.24 -0.67 0.01 1.56 -2.53
H -0.40 -0.13 0.00 -1.26 0.50 -2.10
H 0.30 -0.11 -0.30 -1.56 2.87 -1.41
H 1.25 0.46 -1.04 -1.63 1.88 -0.15